Distorted molecules: calculated positions (Å) and forces (eV/Å, ±0.009); atoms in the order of the SMILES, hydrogens last

NC/C=C/C1CC1

Energy above the relaxed shape: 3.996 eV

18
positions, forces
N -1.372 2.369 1.437 10.936 -5.323 -3.662
C -1.805 1.264 0.626 0.158 -3.566 1.934
C -0.731 0.517 -0.165 0.509 0.073 -0.140
C -0.466 -0.864 -0.178 -7.259 6.286 4.587
C 0.516 -1.416 -0.872 5.791 -3.622 -3.403
C 1.868 -1.597 -0.202 -0.199 0.091 2.009
C 1.766 -0.698 -1.310 -2.049 6.757 5.875
H -1.941 2.642 2.039 -7.042 2.976 6.308
H -0.613 1.808 2.103 -1.958 2.425 -1.900
H -2.545 1.671 0.063 -2.113 0.718 -2.462
H -2.298 0.433 1.223 0.162 0.831 -0.281
H -0.140 1.289 -0.721 -0.118 -1.281 0.145
H -1.199 -1.429 0.508 1.359 0.412 -1.236
H 0.309 -2.205 -1.583 -0.317 -0.296 0.186
H 2.144 -1.477 0.852 -1.263 2.193 0.087
H 2.474 -2.388 -0.190 1.638 -4.172 -2.018
H 1.827 0.524 -0.880 -0.292 -3.566 -1.628
H 2.164 -0.758 -2.198 2.056 -0.937 -4.399

Clc1ccc([C@@H]2CN2)cc1

Energy above the relaxed shape: 0.268 eV

18
positions, forces
Cl -3.039 3.095 -0.477 -0.010 0.018 -0.004
C -1.904 1.806 -0.251 0.008 -0.038 0.013
C -0.887 1.619 -1.178 -0.018 0.009 0.065
C 0.017 0.581 -0.995 0.210 -0.187 0.002
C -0.087 -0.267 0.106 0.116 -1.021 0.621
C 0.865 -1.424 0.376 2.199 4.833 -3.746
C 2.352 -1.090 0.360 -0.834 -0.677 0.156
N 1.745 -1.728 -0.813 -0.538 -0.250 0.849
C -1.119 -0.064 1.019 -0.074 0.105 -0.027
C -2.032 0.970 0.849 -0.038 0.043 0.020
H -0.813 2.276 -2.031 0.012 -0.005 -0.010
H 0.802 0.408 -1.718 -0.014 -0.003 -0.005
H 0.544 -2.163 0.962 -1.141 -2.828 2.138
H 2.968 -1.689 1.016 0.146 -0.005 -0.082
H 2.689 -0.076 0.192 -0.201 0.039 0.096
H 1.924 -2.724 -0.797 0.195 -0.057 -0.078
H -1.215 -0.721 1.874 -0.012 0.016 -0.010
H -2.834 1.126 1.555 -0.005 0.008 0.001

C=C(C)CNC(=O)CBr

Energy above the relaxed shape: 4.511 eV

19
positions, forces
C -2.653 -1.091 -0.107 3.629 1.148 1.722
C -1.323 -0.833 0.362 -5.084 -4.897 -4.031
C -0.351 -1.932 0.098 5.434 0.413 1.849
C -0.956 0.426 0.854 2.230 2.640 0.283
N 0.154 1.011 -0.045 -3.186 -0.437 0.948
C 1.422 0.988 0.383 -9.929 11.026 -23.378
O 1.906 0.703 1.239 11.448 -9.295 24.143
C 2.496 1.767 -0.580 -4.401 -5.484 -2.828
Br 1.756 2.296 -2.329 0.608 -0.231 0.095
H -3.333 -0.272 0.053 -0.585 -0.147 -0.203
H -2.954 -2.050 -0.520 0.064 0.368 0.122
H 0.176 -2.230 1.131 -0.919 0.782 -1.831
H 0.687 -1.585 -0.557 -3.129 -0.807 1.585
H -0.642 -2.912 -0.243 -0.823 0.239 -0.573
H -1.804 1.093 0.928 -0.092 0.327 -0.375
H -0.597 0.341 1.881 0.605 0.153 -0.102
H -0.139 1.487 -0.916 0.696 -0.642 1.022
H 2.815 2.590 -0.193 2.051 4.660 2.654
H 3.122 0.904 -0.567 1.384 0.187 -1.102

C=CO[C@@H](/C=C\COC)CCl

Energy above the relaxed shape: 5.593 eV

24
positions, forces
C 2.466 -0.798 2.030 -1.298 -2.145 0.724
C 2.940 0.269 1.463 -3.527 -1.297 -0.524
O 2.264 1.025 0.597 7.115 3.916 0.762
C 1.142 0.731 0.147 -5.128 -9.192 -5.984
C 0.099 0.854 1.044 -7.865 -1.071 1.527
C -1.254 0.430 1.109 6.276 -2.631 -5.130
C -1.667 -0.636 0.084 -0.920 -1.881 -0.456
O -2.303 0.026 -1.023 -1.122 -0.705 0.649
C -2.963 -0.936 -1.857 10.121 7.784 -8.185
C 0.753 1.265 -1.215 5.247 -1.837 0.790
Cl 1.869 0.909 -2.581 0.152 -0.590 0.225
H 3.038 -1.341 2.781 -0.114 0.177 -0.387
H 1.484 -1.159 1.743 0.167 -0.181 0.399
H 3.826 0.557 1.752 4.498 2.377 0.740
H 1.109 -0.514 -0.189 0.336 2.283 1.001
H 0.190 1.565 1.733 1.242 2.862 3.067
H -1.861 0.618 1.879 -2.073 1.082 2.681
H -0.870 -1.437 -0.365 -1.013 2.247 1.142
H -2.446 -1.354 0.490 0.763 0.850 0.096
H -1.938 -1.466 -2.394 -2.776 0.500 1.239
H -3.515 -1.611 -1.571 -5.924 -6.337 3.859
H -3.313 -0.341 -2.843 0.158 -1.300 2.651
H -0.134 1.188 -1.606 -5.005 -1.008 -1.101
H 1.009 2.182 -1.036 0.687 6.095 0.213

C/N=C(\[SiH3])COc1ccccc1

Energy above the relaxed shape: 1.784 eV

25
positions, forces
C -2.227 1.031 2.470 0.331 2.308 -0.907
N -2.153 0.445 1.181 -1.687 0.069 -1.819
C -1.521 -0.596 0.861 1.860 -0.364 1.842
Si -0.235 -1.431 2.082 -2.365 -2.446 -0.357
C -1.538 -1.164 -0.526 1.206 -2.690 1.759
O -0.223 -1.567 -0.944 1.089 2.336 -0.755
C 0.657 -0.461 -1.321 -4.082 1.184 1.647
C 0.253 0.923 -1.233 3.300 -2.803 -1.643
C 1.217 1.859 -1.665 0.009 1.292 1.218
C 2.556 1.583 -1.981 -4.848 -7.192 1.284
C 2.846 0.099 -2.014 -0.175 6.584 -0.092
C 1.917 -0.785 -1.686 0.109 -3.683 0.072
H -3.282 1.046 2.794 0.664 -0.219 0.176
H -1.927 2.121 2.299 -0.530 -1.231 0.431
H -1.506 0.632 3.147 0.127 -0.481 1.038
H -0.226 -2.892 1.573 0.131 0.957 0.503
H -0.793 -1.500 3.501 0.495 0.248 -0.721
H 1.072 -0.930 1.974 1.283 0.758 0.043
H -2.041 -0.549 -1.143 -1.172 2.534 -2.485
H -2.125 -2.093 -0.577 0.312 0.060 0.458
H -0.703 1.207 -0.984 -1.830 0.615 0.620
H 0.891 2.906 -1.513 0.359 -0.518 -0.515
H 3.181 2.288 -2.237 3.328 3.305 -1.215
H 3.814 -0.106 -2.266 2.209 -1.145 -0.608
H 2.162 -1.858 -1.710 -0.121 0.523 0.027

N#CCCOC(=O)OCc1ccncc1

Energy above the relaxed shape: 2.323 eV

25
positions, forces
N 0.332 3.008 -5.253 5.266 4.077 -11.058
C -0.076 2.689 -4.315 -6.176 -4.844 11.455
C -0.847 2.070 -3.179 1.281 0.102 -1.497
C -0.327 0.665 -2.902 -3.393 -0.556 -1.271
O -1.154 0.026 -1.901 1.865 0.991 2.411
C -0.706 0.403 -0.625 -0.126 1.505 -1.360
O 0.163 1.255 -0.436 -1.232 -1.788 -0.060
O -1.482 -0.178 0.261 0.313 -0.032 0.658
C -1.118 0.108 1.713 -1.564 -4.203 -2.546
C -0.052 -0.882 2.046 2.432 3.758 1.086
C 1.268 -0.370 2.226 -2.096 1.418 -1.589
C 2.245 -1.203 2.582 4.627 -0.592 1.195
N 2.070 -2.517 2.890 2.553 2.385 -0.367
C 0.853 -2.866 2.766 0.147 -7.437 2.997
C -0.186 -2.157 2.433 -7.445 1.063 -1.951
H -1.892 2.063 -3.424 -0.405 -0.054 -0.258
H -0.699 2.706 -2.358 0.125 0.640 1.389
H 0.688 0.676 -2.718 1.970 -0.257 0.790
H -0.588 -0.003 -3.722 0.558 0.377 -0.472
H -0.963 1.108 1.715 1.238 2.852 0.628
H -2.065 -0.142 2.152 -0.258 -0.029 0.572
H 1.470 0.663 1.960 0.057 -0.145 0.179
H 3.338 -0.797 2.706 -2.222 -0.872 -0.287
H 0.654 -3.948 3.168 0.247 1.815 -1.058
H -1.292 -2.509 2.367 2.239 -0.170 0.415

CC(=O)CO/C=C\CCl

Energy above the relaxed shape: 0.313 eV

18
positions, forces
C -0.101 0.699 -1.917 -1.038 0.049 0.124
C 0.585 1.772 -1.120 0.557 -0.552 0.632
O 1.385 2.539 -1.590 0.134 0.474 -0.395
C 0.344 1.834 0.403 0.590 1.089 -0.220
O -0.180 0.665 0.911 -0.423 -1.744 0.603
C 0.715 -0.360 1.115 -3.188 -2.056 -0.086
C 0.274 -1.668 1.217 2.454 2.133 -0.094
C -1.087 -2.113 1.030 -1.550 1.652 -1.039
Cl -1.340 -2.870 -0.594 0.130 -0.158 -0.007
H 0.211 -0.301 -1.602 0.139 0.166 0.003
H 0.095 0.842 -2.983 -0.078 -0.008 0.302
H -1.196 0.723 -1.696 0.711 0.027 -0.296
H -0.432 2.615 0.570 0.753 -0.315 0.080
H 1.316 2.063 0.932 -0.986 0.232 -0.725
H 1.703 -0.064 1.242 1.673 0.325 0.171
H 1.051 -2.411 1.385 -0.171 0.159 0.034
H -1.794 -1.256 1.020 0.531 -0.560 0.151
H -1.419 -2.814 1.740 -0.240 -0.911 0.761

Cc1ccc([C@@H]2C(=O)NC(=O)[C@@H]2[SiH3])cc1

Energy above the relaxed shape: 2.952 eV

28
positions, forces
C -0.297 2.002 -3.699 -3.489 -0.689 -2.520
C -0.347 1.452 -2.269 0.810 0.370 -1.906
C 0.847 0.825 -1.840 -2.201 1.323 -0.064
C 0.915 0.414 -0.564 -0.048 0.049 1.919
C -0.177 0.665 0.302 1.987 -1.715 0.419
C -0.116 0.141 1.709 2.172 -3.294 -2.238
C 1.300 0.196 2.228 1.558 -0.219 4.414
O 2.013 1.157 2.400 -0.212 0.369 -1.449
N 1.629 -0.981 3.013 -10.433 -0.191 -6.491
C 0.524 -1.965 2.820 2.869 -3.419 3.928
O 0.509 -3.142 3.385 0.100 5.175 -2.524
C -0.496 -1.398 1.938 1.980 0.636 -2.387
Si -0.330 -2.547 0.289 -2.881 1.524 2.567
C -1.299 1.264 -0.137 -1.895 -0.029 1.125
C -1.468 1.605 -1.447 0.014 1.569 -2.129
H -1.483 2.133 -4.052 2.930 -0.312 0.765
H 0.109 3.019 -3.906 0.112 -0.828 0.691
H 0.122 1.256 -4.510 -0.558 1.411 1.870
H 1.696 0.894 -2.437 1.195 -0.305 -1.127
H 1.859 0.072 -0.163 -0.055 -0.279 0.065
H -0.721 0.704 2.287 -1.726 1.952 2.225
H 2.388 -1.119 3.469 6.169 -1.087 3.609
H -1.439 -1.508 2.371 -1.586 -0.369 0.440
H -0.838 -3.798 0.688 -0.219 -1.332 0.407
H -1.321 -2.005 -0.573 -0.420 0.501 -1.028
H 0.942 -2.600 -0.150 2.846 0.008 -1.030
H -2.073 1.385 0.615 -0.211 0.227 -0.310
H -2.359 2.181 -1.861 1.191 -1.046 0.760